A relaxed molecule, calculated positions (Å). Atoms in the order of the SMILES, hydrogens last

atom x y z
C1 0.105 2.054 1.168
C2 1.379 1.599 0.526
O3 2.340 1.149 1.089
O4 1.318 1.768 -0.819
C5 2.452 1.328 -1.522
C6 2.169 0.845 -2.897
C7 2.571 -0.147 -1.828
C8 1.630 -1.117 -1.228
C9 0.300 -1.112 -1.340
C10 -0.594 -2.078 -0.617
C11 -1.400 -1.383 0.453
C12 -2.579 -0.708 0.134
C13 -3.294 -0.024 1.111
C14 -2.842 -0.012 2.426
C15 -1.669 -0.683 2.755
C16 -0.952 -1.357 1.773
H17 -0.719 1.434 0.816
H18 -0.102 3.083 0.882
H19 0.192 1.969 2.245
H20 3.351 1.881 -1.295
H21 1.131 0.853 -3.194
H22 2.877 1.062 -3.680
H23 3.593 -0.493 -1.880
H24 2.091 -1.871 -0.599
H25 -0.196 -0.356 -1.939
H26 -1.273 -2.556 -1.326
H27 0.013 -2.864 -0.164
H28 -2.939 -0.720 -0.887
H29 -4.206 0.492 0.847
H30 -3.400 0.514 3.188
H31 -1.310 -0.679 3.774
H32 -0.032 -1.867 2.031

Bonds of each atom but hydrogen, with their lengths:
C1: C2 1.497, H17 1.090, H18 1.088, H19 1.084
C2: C1 1.497, O3 1.201, O4 1.357
O3: C2 1.201
O4: C2 1.357, C5 1.405
C5: O4 1.405, C6 1.485, C7 1.511, H20 1.080
C6: C5 1.485, C7 1.513, H21 1.080, H22 1.078
C7: C5 1.511, C6 1.513, C8 1.479, H23 1.080
C8: C7 1.479, C9 1.335, H24 1.085
C9: C8 1.335, C10 1.502, H25 1.085
C10: C9 1.502, C11 1.509, H26 1.092, H27 1.092
C11: C10 1.509, C12 1.396, C16 1.394
C12: C11 1.396, C13 1.391, H28 1.083
C13: C12 1.391, C14 1.391, H29 1.081
C14: C13 1.391, C15 1.391, H30 1.081
C15: C14 1.391, C16 1.390, H31 1.080
C16: C11 1.394, C15 1.390, H32 1.083

Double bonds: C2=O3, C8=C9
Aromatic bonds: C11:C12, C11:C16, C12:C13, C13:C14, C14:C15, C15:C16

SMILES: CC(=O)O[C@@H]1C[C@@H]1/C=C/Cc1ccccc1